# Reaction energies, calculated (gas phase, 298.15 K, ±0.03 eV)

reaction: type | ΔH (eV) | Gibbs energy of reaction (eV)
O=C(CCO)OO[N+](=O)[O-] + chlorine (ClCl) ⇌ O=C(OO[N+](=O)[O-])C(Cl)CO + hydrogen chloride (Cl): chlorination of a saturated carbon | -0.998 | -0.979
O=C(CCO)OO[N+](=O)[O-] + methane (C) ⇌ peroxyacetyl nitrate (CC(=O)OO[N+](=O)[O-]) + ethanol (CCO): exchange of groups with methane | 0.159 | 0.027
O=C(CCO)OO[N+](=O)[O-] + methane (C) ⇌ 1-propanol (CCCO) + O=COO[N+](=O)[O-]: exchange of groups with methane | 0.548 | 0.442
O=C(CCO)OO[N+](=O)[O-] ⇌ C=CC(=O)OO[N+](=O)[O-] + water (O): loss of water | 0.450 | -0.041
O=C(COc1ccccc1)OO[N+](=O)[O-] + chlorine (ClCl) ⇌ O=C(COc1cccc(Cl)c1)OO[N+](=O)[O-] + hydrogen chloride (Cl): chlorination of the aromatic ring | -1.260 | -1.224
O=C(COc1ccccc1)OO[N+](=O)[O-] + methane (C) ⇌ CCOc1ccccc1 + O=COO[N+](=O)[O-]: exchange of groups with methane | 0.223 | 0.096
O=C(COc1ccccc1)OO[N+](=O)[O-] + nitric acid (O[N+](=O)[O-]) ⇌ O=C(COc1cccc([N+](=O)[O-])c1)OO[N+](=O)[O-] + water (O): nitration of the aromatic ring with nitric acid | -1.282 | -1.206
O=C(COc1ccccc1)OO[N+](=O)[O-] + chlorine (ClCl) ⇌ O=C(OO[N+](=O)[O-])C(Cl)Oc1ccccc1 + hydrogen chloride (Cl): chlorination of a saturated carbon | -1.128 | -1.111
O=C(CS)OO[N+](=O)[O-] + methane (C) ⇌ peroxyacetyl nitrate (CC(=O)OO[N+](=O)[O-]) + methanethiol (CS): exchange of groups with methane | -0.009 | -0.120
O=C(CS)OO[N+](=O)[O-] + chlorine (ClCl) ⇌ O=C(OO[N+](=O)[O-])C(S)Cl + hydrogen chloride (Cl): chlorination of a saturated carbon | -1.017 | -0.979
O=C(CS)OO[N+](=O)[O-] + methane (C) ⇌ CCS + O=COO[N+](=O)[O-]: exchange of groups with methane | 0.335 | 0.251